**Geometry, calculated (gas phase, Å, at the energy minimum)**

26
C8H16O2
C -0.2254 -0.7196 0.0928
O 0.5891 -1.7393 -0.4505
C 0.7637 1.5986 -0.8233
C -0.3572 2.6507 -0.9556
H 1.5155 1.5564 -1.6081
C -1.5881 -1.3685 0.2618
H -2.2513 -0.7139 0.8234
C 1.9033 -1.3422 -0.7973
H -1.4191 1.6586 0.6742
C -1.3446 1.5979 -0.4106
C -0.3301 0.5017 -0.8109
H -2.3416 1.5513 -0.8439
H -0.2504 3.5787 -0.3993
H 1.0155 -0.7907 3.1205
H 1.2508 1.6572 0.1475
H 2.4641 -2.2563 -0.9717
H 1.9115 -0.7421 -1.7082
H 2.3730 -0.7764 0.0083
H -2.0196 -1.5566 -0.7191
C 0.3859 -1.2196 2.3461
H -0.5326 0.1476 -1.8235
H 0.8330 -2.1471 1.9872
H -1.4943 -2.3210 0.7778
H -0.5624 2.8822 -1.9998
O 0.3088 -0.2535 1.3141
H -0.5975 -1.4341 2.7683

Structure: COC(C)(OC)C1CCC1

20
C5H9F3O3
O 0.8798 -0.5662 0.3210
O -1.3604 -0.7771 -0.2613
H 1.1999 1.9324 -2.2744
H -0.0294 1.7836 1.2811
H 1.8455 1.3870 -0.7131
C 0.9539 1.7234 -1.2389
F -0.0021 -1.7032 2.0337
H -1.1536 -1.2282 -2.2796
C -0.3611 0.1277 -0.0629
H -0.2016 -2.2444 -1.1713
F 2.0881 -1.8655 1.5423
F 1.3293 -0.0717 2.4479
O -0.0337 0.7020 -1.2727
H -1.1797 0.5710 1.8632
H 0.5666 2.6295 -0.7734
C -1.1451 -1.7204 -1.3111
H -1.9693 -2.4211 -1.2400
H -1.6522 1.6709 0.5615
C -0.8264 1.1081 0.9888
C 1.0515 -1.0376 1.5593

Structure: COC(C)(OC)OC(F)(F)F

21
C5H12O3S
S -1.3021 0.0276 -1.2425
H 1.9506 0.9974 1.4193
H 0.0819 -1.1493 2.0211
H -0.7559 2.9838 1.4508
C 2.1553 0.2895 0.6162
H -1.4652 2.4533 -0.0847
O -0.5747 1.0083 1.1218
H 0.4540 -1.2214 -2.2662
H 0.3027 2.5826 0.0767
H 2.3325 -0.6985 1.0421
H -1.1448 -1.4841 -3.0221
C -0.1671 0.0076 0.2471
H -0.7685 -2.2834 -1.4786
H 0.2763 -2.0806 0.5209
O -2.6382 -0.3765 -0.7422
O 1.0859 0.2586 -0.3216
C -0.2894 -1.2905 1.0085
C -0.6031 -1.3959 -2.0839
C -0.6221 2.3307 0.5947
H -1.3421 -1.5653 1.0594
H 3.0339 0.6062 0.0633

Structure: COC(C)(OC)[S@@](C)=O

20
C5H12O2S
C -2.2558 0.9826 -0.4600
H -1.4030 -1.5054 -0.9323
C -0.2702 -0.1130 0.2473
H 0.2775 2.2457 -0.9754
H 1.6446 1.5103 -1.8460
H 1.8241 -2.0987 1.0750
H 2.6053 -0.6505 0.3979
H 2.8199 -1.0676 2.1080
H -1.5433 -1.7285 0.8319
H 1.6792 1.6557 -0.0675
O -1.2298 0.8738 0.5157
C 2.1211 -1.0723 1.2749
S 0.7259 -0.0574 1.7885
C -0.8680 -1.4853 0.0158
H -2.9767 0.1692 -0.3720
H -2.7567 1.9258 -0.2651
C 1.0491 1.4775 -0.9390
H -1.8419 0.9917 -1.4690
H -0.0784 -2.2306 -0.0310
O 0.4771 0.1769 -0.8978

Structure: COC(C)(OC)SC